Enthalpies of homolysis, calculated (isolated molecules, 298.15 K, ±1.9 kJ/mol):

C=NC(=O)CBr:

| bond | radicals formed | enthalpy of homolysis (kJ/mol) |
| --- | --- | --- |
| C-N | C=[N] + O=[C]CBr | 304.6 |
| C-C | C=N[C]=O + [CH2]Br | 281.0 |
| C-Br | [CH2]C(=O)N=C + [Br] | 261.9 |
| C-H | [CH]=NC(=O)CBr + [H] | 414.0 |
| C-H | C=NC(=O)[CH]Br + [H] | 385.3 |

C=NC(=O)CC#CC:

| bond | radicals formed | enthalpy of homolysis (kJ/mol) |
| --- | --- | --- |
| C-N | C=[N] + CC#CC[C]=O | 310.0 |
| C-C | C=N[C]=O + [CH2]C#CC | 239.7 |
| C-C | [CH2]C(=O)N=C + [C]#CC | 491.7 |
| C-C | [C]#CCC(=O)N=C + [CH3] | 528.0 |
| C-H | [CH]=NC(=O)CC#CC + [H] | 411.5 |
| C-H | C=NC(=O)[CH]C#CC + [H] | 350.9 |
| C-H | [CH2]C#CCC(=O)N=C + [H] | 381.7 |

C=NC(=O)CC(=C)C:

| bond | radicals formed | enthalpy of homolysis (kJ/mol) |
| --- | --- | --- |
| C-N | C=[N] + C=C(C)C[C]=O | 307.4 |
| C-C | C=N[C]=O + [CH2]C(=C)C | 237.9 |
| C-C | [CH2]C(=O)N=C + C=[C]C | 389.2 |
| C-C | C=[C]CC(=O)N=C + [CH3] | 421.8 |
| C-H | [CH]=NC(=O)CC(=C)C + [H] | 410.5 |
| C-H | C=NC(=O)[CH]C(=C)C + [H] | 345.6 |
| C-H | [CH]=C(C)CC(=O)N=C + [H] | 469.7 |
| C-H | [CH2]C(=C)CC(=O)N=C + [H] | 370.9 |

C=NC(=O)CC(=O)O:

| bond | radicals formed | enthalpy of homolysis (kJ/mol) |
| --- | --- | --- |
| C-N | C=[N] + O=[C]CC(=O)O | 315.6 |
| C-C | C=N[C]=O + [CH2]C(=O)O | 271.7 |
| C-C | [CH2]C(=O)N=C + O=[C]O | 359.6 |
| C-O | C=NC(=O)C[C]=O + [OH] | 458.2 |
| C-H | [CH]=NC(=O)CC(=O)O + [H] | 418.5 |
| C-H | C=NC(=O)[CH]C(=O)O + [H] | 388.3 |
| O-H | C=NC(=O)CC([O])=O + [H] | 464.7 |